Vibrations (calculated, gas phase, harmonic)

**S[C@@H]1CCCSC1, C5H10S2**

Frequencies (harmonic, cm-1): 135, 181, 198, 261, 301, 324, 352, 407, 478, 687, 725, 762, 826, 842, 866, 921, 964, 975, 1063, 1084, 1103, 1130, 1211, 1230, 1256, 1291, 1300, 1323, 1351, 1381, 1386, 1464, 1470, 1485, 1495, 2693, 3014, 3032, 3034, 3038, 3061, 3082, 3094, 3109, 3121
Zero-point energy: 374 kJ/mol
Entropy at 298.15 K (vibrations below 60 cm^-1 counted as 60): 361.0 J/(mol K)
Rotational constants (GHz): 3.315, 1.175, 0.922

**CS[C@@]12C[C@@H](S(N)(=O)=O)C[C@@H]1[C@H](C(=O)Nc1c[nH]nn1)CS2, C11H17N5O3S3**

Frequencies (harmonic, cm-1): 12, 38, 39, 46, 61, 71, 81, 88, 118, 141, 144, 164, 172, 189, 201, 242, 253, 273, 286, 291, 325, 344, 367, 376, 413, 434, 444, 498, 514, 521, 554, 584, 594, 620, 638, 681, 684, 691, 717, 724, 727, 760, 780, 796, 810, 825, 901, 904, 922, 944, 958, 969, 973, 986, 986, 1006, 1026, 1048, 1062, 1068, 1084, 1091, 1116, 1134, 1143, 1156, 1177, 1187, 1205, 1229, 1247, 1256, 1275, 1291, 1303, 1310, 1313, 1330, 1349, 1351, 1366, 1376, 1397, 1405, 1473, 1482, 1483, 1487, 1497, 1508, 1578, 1593, 1634, 1741, 3050, 3057, 3075, 3080, 3084, 3084, 3110, 3126, 3133, 3140, 3141, 3146, 3327, 3538, 3633, 3650, 3671
Zero-point energy: 794 kJ/mol
Entropy at 298.15 K (vibrations below 60 cm^-1 counted as 60): 650.9 J/(mol K)
Rotational constants (GHz): 0.301, 0.147, 0.122

**CS[C@@]12C[C@@H](S(N)(=O)=O)C[C@H]1[C@@H](C(=O)Nc1c[nH]nn1)CS2, C11H17N5O3S3**

Frequencies (harmonic, cm-1): 20, 27, 38, 50, 53, 79, 94, 102, 110, 124, 167, 170, 182, 207, 212, 230, 250, 267, 287, 300, 337, 356, 374, 378, 412, 430, 487, 498, 512, 523, 544, 567, 576, 586, 621, 652, 667, 681, 722, 727, 747, 749, 784, 794, 799, 816, 895, 905, 907, 949, 959, 978, 983, 986, 996, 1011, 1029, 1049, 1070, 1080, 1086, 1096, 1134, 1136, 1142, 1183, 1190, 1201, 1212, 1221, 1261, 1271, 1275, 1283, 1304, 1307, 1310, 1333, 1343, 1351, 1357, 1367, 1411, 1419, 1474, 1483, 1488, 1490, 1492, 1505, 1579, 1592, 1637, 1745, 3012, 3040, 3044, 3062, 3073, 3089, 3092, 3123, 3132, 3132, 3147, 3152, 3326, 3535, 3647, 3650, 3669
Zero-point energy: 794 kJ/mol
Entropy at 298.15 K (vibrations below 60 cm^-1 counted as 60): 645.4 J/(mol K)
Rotational constants (GHz): 0.290, 0.177, 0.130